Geometry and vibrations, computed (gas phase, Å, at the energy minimum)

**c1onc2c1C[C@@H]1CC[C@H](N[C@@H]3CCCCO3)[C@@H]21, C14H20N2O2**

38
C14H20N2O2
C -3.2288 1.9075 1.4849
O -2.7243 2.3771 0.3189
N -1.5780 1.6346 -0.0259
C -1.4599 0.7683 0.9372
C -2.4730 0.8845 1.9348
C -2.3104 -0.1773 2.9952
C -1.4630 -1.1807 2.1906
C -0.5211 -2.2407 2.7300
C 0.3763 -2.5323 1.4914
C 0.1748 -1.3663 0.4753
N 1.4529 -0.9190 -0.0469
C 1.3805 0.1876 -0.9770
C 0.5803 -0.0664 -2.2498
C 0.6689 1.1419 -3.1766
C 2.1289 1.5015 -3.4199
C 2.8454 1.6482 -2.0901
O 2.7268 0.4769 -1.2984
C -0.5199 -0.3228 1.3327
H -4.1170 2.4077 1.8281
H -3.2494 -0.5900 3.3574
H -1.7502 0.2089 3.8504
H -2.1496 -1.6650 1.4849
H -1.0243 -3.1344 3.0939
H 0.0763 -1.8341 3.5475
H 0.1143 -3.4852 1.0340
H 1.4282 -2.5743 1.7699
H -0.5225 -1.6893 -0.3095
H 1.9318 -1.6867 -0.5051
H 0.9393 1.0447 -0.4501
H 0.9942 -0.9547 -2.7375
H -0.4615 -0.2666 -1.9973
H 0.1566 1.9836 -2.7026
H 0.1542 0.9419 -4.1166
H 2.2172 2.4304 -3.9859
H 2.6167 0.7127 -3.9973
H 3.9130 1.8085 -2.2236
H 2.4341 2.5027 -1.5371
H 0.2423 0.1166 1.9900

Frequencies (harmonic, cm-1): 34, 39, 48, 119, 127, 137, 144, 212, 242, 276, 294, 329, 340, 357, 440, 442, 466, 475, 502, 523, 562, 586, 605, 630, 668, 726, 768, 790, 834, 841, 848, 860, 879, 886, 889, 920, 932, 952, 957, 960, 994, 1007, 1048, 1061, 1073, 1085, 1089, 1105, 1118, 1134, 1142, 1153, 1162, 1174, 1197, 1203, 1216, 1238, 1244, 1256, 1262, 1285, 1290, 1302, 1305, 1319, 1323, 1341, 1350, 1361, 1367, 1383, 1389, 1392, 1400, 1407, 1416, 1437, 1473, 1486, 1489, 1494, 1497, 1500, 1513, 1514, 1565, 1670, 2966, 2983, 2988, 2988, 3004, 3021, 3033, 3035, 3040, 3051, 3064, 3081, 3088, 3093, 3103, 3107, 3114, 3120, 3272, 3503
Zero-point energy: 208.0 kcal/mol
Entropy at 298.15 K (vibrations below 60 cm^-1 counted as 60): 509.9 J/(mol K)
Rotational constants (GHz): 0.647, 0.307, 0.226

**c1onc2c1CC[C@@H]1CCOC[C@@H]21, C10H13NO2**

26
C10H13NO2
C -2.5267 -1.0754 -2.0472
O -3.0902 -1.7870 -1.0547
N -2.2557 -1.7351 0.0613
C -1.2358 -1.0031 -0.3034
C -1.3481 -0.5432 -1.6470
C -0.3426 0.3563 -2.2990
C 0.9387 0.4072 -1.4581
C 0.6223 0.5666 0.0264
C 1.8365 0.8604 0.8951
C 1.4245 0.9191 2.3587
O 0.7834 -0.2720 2.7790
C -0.3967 -0.5228 2.0393
C -0.0632 -0.6936 0.5651
H -3.0843 -1.0399 -2.9668
H -0.7549 1.3651 -2.3750
H -0.1227 0.0272 -3.3144
H 1.5135 -0.5133 -1.5971
H 1.5671 1.2313 -1.7995
H -0.0858 1.3998 0.1376
H 2.2966 1.8085 0.6073
H 2.5833 0.0733 0.7609
H 2.2882 1.0415 3.0085
H 0.7501 1.7713 2.5172
H -0.8414 -1.4253 2.4500
H -1.1080 0.3038 2.1661
H 0.6520 -1.5205 0.4896

Frequencies (harmonic, cm-1): 79, 116, 186, 224, 240, 280, 352, 380, 387, 409, 436, 489, 524, 584, 601, 665, 695, 798, 832, 852, 865, 880, 924, 936, 949, 970, 1002, 1016, 1019, 1089, 1114, 1135, 1141, 1142, 1168, 1199, 1204, 1227, 1239, 1275, 1281, 1304, 1321, 1323, 1340, 1366, 1374, 1379, 1393, 1405, 1422, 1448, 1482, 1492, 1501, 1502, 1511, 1530, 1654, 2976, 2980, 2987, 3017, 3026, 3030, 3035, 3077, 3080, 3088, 3110, 3129, 3268
Zero-point energy: 139.3 kcal/mol
Entropy at 298.15 K (vibrations below 60 cm^-1 counted as 60): 407.1 J/(mol K)
Rotational constants (GHz): 1.575, 0.633, 0.470

**c1onc2c1CCCN2, C6H8N2O**

17
C6H8N2O
C 1.3686 1.3763 -1.4108
O 0.4872 1.9223 -2.2634
N -0.7960 1.4359 -1.9580
C -0.6095 0.6235 -0.9482
C 0.7552 0.5442 -0.5399
C 1.1960 -0.2888 0.6215
C 0.0893 -1.2971 0.9476
C -1.2806 -0.6285 0.9695
N -1.6023 -0.1295 -0.3638
H 2.3933 1.6763 -1.5450
H 2.1320 -0.8041 0.4094
H 1.3708 0.3481 1.4912
H 0.0732 -2.0852 0.1935
H 0.2800 -1.7624 1.9140
H -2.0456 -1.3499 1.2493
H -1.2826 0.1742 1.7176
H -2.5291 0.2447 -0.4845

Frequencies (harmonic, cm-1): 122, 214, 316, 345, 398, 430, 514, 574, 580, 676, 724, 755, 840, 876, 889, 914, 927, 981, 1013, 1103, 1122, 1150, 1209, 1214, 1242, 1284, 1311, 1368, 1376, 1380, 1438, 1483, 1489, 1503, 1519, 1585, 1687, 2982, 3038, 3053, 3091, 3103, 3108, 3265, 3608
Zero-point energy: 88.4 kcal/mol
Entropy at 298.15 K (vibrations below 60 cm^-1 counted as 60): 343.2 J/(mol K)
Rotational constants (GHz): 3.501, 1.556, 1.119

**c1onc2c1CS[C@@H]1CCCCC[C@@H]21, C11H15NOS**

29
C11H15NOS
C -3.2417 2.2144 -0.5765
O -3.8915 1.0675 -0.3263
N -2.9561 0.0423 -0.2228
C -1.7871 0.5997 -0.4155
C -1.9064 2.0025 -0.6455
C -0.7769 2.9534 -0.8583
S 0.7100 2.0763 -1.4020
C 0.6750 0.7296 -0.1747
C 2.0391 0.0409 -0.2025
C 2.2847 -0.8377 1.0275
C 1.8000 -2.2840 0.9141
C 0.4656 -2.4737 0.1920
C -0.6005 -1.4194 0.4913
C -0.5148 -0.2010 -0.4365
H -3.8579 3.0904 -0.6809
H -1.0078 3.6828 -1.6328
H -0.5467 3.4972 0.0585
H 0.5533 1.2023 0.8061
H 2.7992 0.8225 -0.2364
H 2.1443 -0.5378 -1.1246
H 3.3529 -0.8518 1.2474
H 1.8117 -0.3570 1.8872
H 1.7250 -2.6967 1.9222
H 2.5574 -2.8782 0.3988
H 0.6312 -2.4943 -0.8881
H 0.0771 -3.4596 0.4504
H -1.5878 -1.8565 0.3510
H -0.5549 -1.0987 1.5362
H -0.3963 -0.5754 -1.4593

Frequencies (harmonic, cm-1): 55, 83, 123, 155, 202, 224, 261, 269, 313, 334, 358, 378, 419, 435, 468, 525, 601, 669, 698, 743, 766, 767, 802, 817, 835, 880, 891, 918, 931, 941, 963, 981, 1020, 1041, 1071, 1102, 1140, 1148, 1150, 1173, 1190, 1203, 1206, 1230, 1248, 1262, 1294, 1301, 1315, 1324, 1331, 1368, 1373, 1383, 1395, 1398, 1407, 1436, 1478, 1492, 1492, 1495, 1508, 1512, 1513, 1649, 3004, 3017, 3025, 3027, 3032, 3036, 3037, 3047, 3063, 3075, 3083, 3085, 3102, 3108, 3267
Zero-point energy: 155.1 kcal/mol
Entropy at 298.15 K (vibrations below 60 cm^-1 counted as 60): 448.7 J/(mol K)
Rotational constants (GHz): 1.026, 0.491, 0.352

**c1onc2c1CS[C@@H]1CCCCC[C@H]21, C11H15NOS**

29
C11H15NOS
C 3.4705 1.1328 -0.8256
O 3.8236 0.7185 0.4005
N 2.8066 -0.0874 0.9062
C 1.8874 -0.1330 -0.0252
C 2.2577 0.6373 -1.1665
C 1.4369 0.7942 -2.3996
S 0.3497 -0.6384 -2.5917
C -0.4038 -0.6084 -0.9359
C -1.2245 0.6604 -0.6714
C -2.5185 0.3559 0.0850
C -2.3519 -0.0539 1.5445
C -1.3536 -1.1801 1.8128
C 0.0982 -0.7549 1.5869
C 0.6309 -0.9365 0.1561
H 4.1788 1.7667 -1.3299
H 0.8327 1.7015 -2.3657
H 2.0568 0.8365 -3.2931
H -1.0972 -1.4497 -0.9928
H -1.4851 1.1142 -1.6280
H -0.6246 1.3937 -0.1241
H -3.0437 -0.4369 -0.4563
H -3.1662 1.2339 0.0448
H -3.3317 -0.3398 1.9329
H -2.0336 0.8177 2.1242
H -1.4633 -1.4825 2.8552
H -1.5989 -2.0633 1.2152
H 0.2027 0.2940 1.8730
H 0.7644 -1.3056 2.2499
H 0.8999 -1.9870 0.0187

Frequencies (harmonic, cm-1): 53, 100, 129, 177, 217, 245, 263, 278, 328, 341, 367, 380, 438, 456, 494, 578, 600, 638, 696, 738, 760, 780, 806, 834, 848, 865, 894, 904, 919, 940, 940, 974, 1004, 1040, 1064, 1092, 1131, 1145, 1150, 1174, 1180, 1203, 1217, 1242, 1248, 1264, 1288, 1301, 1315, 1323, 1340, 1349, 1374, 1383, 1394, 1397, 1403, 1439, 1476, 1489, 1492, 1494, 1503, 1508, 1512, 1650, 3016, 3019, 3023, 3026, 3036, 3043, 3049, 3057, 3066, 3072, 3076, 3081, 3098, 3112, 3267
Zero-point energy: 155.3 kcal/mol
Entropy at 298.15 K (vibrations below 60 cm^-1 counted as 60): 442.2 J/(mol K)
Rotational constants (GHz): 0.964, 0.527, 0.393

**c1onc2cc3c(cc12)CCCCC3, C12H13NO**

27
C12H13NO
C -0.0836 -3.2567 2.4776
O -0.8226 -4.2178 1.9127
N -1.1919 -3.8474 0.6236
C -0.6519 -2.6524 0.4546
C -0.7242 -1.8248 -0.7018
C -0.0911 -0.6158 -0.6856
C 0.6489 -0.1698 0.4846
C 0.7249 -0.9535 1.5993
C 0.0704 -2.2173 1.6042
C 1.3279 1.1730 0.4764
C 0.3654 2.3648 0.3972
C -0.1263 2.6789 -1.0098
C -0.9422 1.5780 -1.6754
C -0.1747 0.2689 -1.9003
H 0.2530 -3.4501 3.4804
H -1.2702 -2.1595 -1.5726
H 1.2806 -0.6188 2.4651
H 1.9193 1.2522 1.3888
H 2.0337 1.2319 -0.3576
H -0.4850 2.1809 1.0592
H 0.8793 3.2464 0.7847
H 0.7409 2.8995 -1.6403
H -0.7252 3.5913 -0.9787
H -1.8401 1.3692 -1.0880
H -1.2818 1.9440 -2.6459
H 0.8308 0.5043 -2.2618
H -0.6643 -0.2996 -2.6907

Frequencies (harmonic, cm-1): 75, 93, 182, 188, 256, 271, 337, 341, 387, 399, 425, 444, 490, 531, 566, 604, 703, 712, 759, 768, 783, 804, 842, 855, 873, 887, 891, 905, 918, 941, 981, 988, 1046, 1103, 1116, 1138, 1151, 1161, 1204, 1214, 1239, 1268, 1288, 1290, 1302, 1335, 1365, 1371, 1381, 1392, 1398, 1404, 1452, 1484, 1489, 1489, 1500, 1504, 1525, 1545, 1601, 1698, 3014, 3020, 3024, 3027, 3029, 3067, 3073, 3078, 3081, 3087, 3183, 3197, 3274
Zero-point energy: 142.7 kcal/mol
Entropy at 298.15 K (vibrations below 60 cm^-1 counted as 60): 420.3 J/(mol K)
Rotational constants (GHz): 1.794, 0.436, 0.370